Conformers, computed (isolated molecules, atoms numbered as in the SMILES, hydrogens last, machine-learned potential, ±0.4 kJ/mol)

CC(=O)N[C@H]1C[C@](CC(F)F)(NN)CS[C@@](CO)([C@@H](C)CCl)C1:

conformer: shape | ΔE (kJ/mol)
- 1: C1-C2-N4-C5 180°; C2-N4-C5-C6 165°; C6-C7-C8-C9 -166°; C7-C8-C9-F10 84°; C6-C7-N12-N13 -169°; hydrogen bond O18-H···O3 1.81 Å | 0.0
- 2: C1-C2-N4-C5 180°; C2-N4-C5-C6 -68°; C6-C7-C8-C9 -58°; C7-C8-C9-F10 -165°; C6-C7-N12-N13 -173° | 13.8
- 3: C1-C2-N4-C5 178°; C2-N4-C5-C6 164°; C6-C7-C8-C9 -166°; C7-C8-C9-F10 71°; C6-C7-N12-N13 51°; hydrogen bond O18-H···O3 1.83 Å | 13.9
- 4: C1-C2-N4-C5 178°; C2-N4-C5-C6 162°; C6-C7-C8-C9 72°; C7-C8-C9-F10 -163°; C6-C7-N12-N13 72°; hydrogen bond O18-H···O3 1.82 Å | 20.2
- 5: C1-C2-N4-C5 -10°; C2-N4-C5-C6 149°; C6-C7-C8-C9 -166°; C7-C8-C9-F10 -67°; C6-C7-N12-N13 68° | 28.7

CC(=O)N[C@H]1C[C@@](CC(F)F)(NN)CS[C@](CO)([C@@H](C)CCl)C1:

- 1: C1-C2-N4-C5 -180°; C2-N4-C5-C6 161°; C6-C7-C8-C9 -179°; C7-C8-C9-F10 -175°; C6-C7-N12-N13 -71°; hydrogen bond O18-H···O3 1.94 Å | 0.0
- 2: C1-C2-N4-C5 173°; C2-N4-C5-C6 72°; C6-C7-C8-C9 66°; C7-C8-C9-F10 75°; C6-C7-N12-N13 177° | 11.4
- 3: C1-C2-N4-C5 179°; C2-N4-C5-C6 74°; C6-C7-C8-C9 162°; C7-C8-C9-F10 61°; C6-C7-N12-N13 -65° | 14.7
- 4: C1-C2-N4-C5 -176°; C2-N4-C5-C6 169°; C6-C7-C8-C9 44°; C7-C8-C9-F10 48°; C6-C7-N12-N13 56° | 24.5
- 5: C1-C2-N4-C5 173°; C2-N4-C5-C6 -65°; C6-C7-C8-C9 -31°; C7-C8-C9-F10 -67°; C6-C7-N12-N13 179° | 27.6